## Electron affinities of radicals (computed, isolated molecules, 298.15 K, from a machine-learned potential, ±0.02 eV)

radical: anion; electron affinity (eV)
C=C(F)COC=C[CH]C(C)=O: C=C(F)COC=C[CH-]C(C)=O; 1.744
[CH2]C(=O)CC=COCC(=C)F: C=C(F)COC=CCC([CH2-])=O; 2.060